# Calculated conformers (isolated molecules, atoms numbered as in the SMILES, hydrogens last, ±0.4 kJ/mol)

## CCCN(C)/C=C\[C@H]1CO1

conformer,shape,ΔE (kJ/mol)
1,C1-C2-C3-N4 -60°; C2-C3-N4-C5 -67°; C3-N4-C6-C7 -163°; C6-C7-C8-C9 -166°,0.0
2,C1-C2-C3-N4 59°; C2-C3-N4-C5 64°; C3-N4-C6-C7 152°; C6-C7-C8-C9 -129°,2.0
3,C1-C2-C3-N4 -176°; C2-C3-N4-C5 -73°; C3-N4-C6-C7 26°; C6-C7-C8-C9 -155°,2.6
4,C1-C2-C3-N4 180°; C2-C3-N4-C5 69°; C3-N4-C6-C7 155°; C6-C7-C8-C9 -151°,4.1

## CCCCc1cccc(CN)c1

conformer,shape,ΔE (kJ/mol)
1,C1-C2-C3-C4 -179°; C2-C3-C4-C5 -64°; C3-C4-C5-C6 -74°; C8-C9-C10-N11 -90°; C9-C10-N11-H27 57°,0.0
2,C1-C2-C3-C4 180°; C2-C3-C4-C5 180°; C3-C4-C5-C6 -89°; C8-C9-C10-N11 -90°; C9-C10-N11-H27 57°,0.1
3,C1-C2-C3-C4 179°; C2-C3-C4-C5 65°; C3-C4-C5-C6 -101°; C8-C9-C10-N11 -87°; C9-C10-N11-H27 59°,0.1
4,C1-C2-C3-C4 -180°; C2-C3-C4-C5 63°; C3-C4-C5-C6 -107°; C8-C9-C10-N11 81°; C9-C10-N11-H27 57°,0.2
5,C1-C2-C3-C4 -180°; C2-C3-C4-C5 -65°; C3-C4-C5-C6 102°; C8-C9-C10-N11 139°; C9-C10-N11-H27 177°,0.5

## COC(=O)CN(C)C(=O)CCCO

conformer,shape,ΔE (kJ/mol)
1,C1-O2-C3-O4 1°; O2-C3-C5-N6 170°; C3-C5-N6-C7 83°; C5-N6-C8-O9 -10°; N6-C8-C10-C11 174°; hydrogen bond O13-H···O9 1.84 Å,0.0
2,C1-O2-C3-O4 -1°; O2-C3-C5-N6 174°; C3-C5-N6-C7 -86°; C5-N6-C8-O9 -169°; N6-C8-C10-C11 -157°; hydrogen bond O13-H···O4 2.03 Å,0.2
3,C1-O2-C3-O4 1°; O2-C3-C5-N6 173°; C3-C5-N6-C7 80°; C5-N6-C8-O9 -10°; N6-C8-C10-C11 -178°,7.1
4,C1-O2-C3-O4 -1°; O2-C3-C5-N6 -174°; C3-C5-N6-C7 -79°; C5-N6-C8-O9 10°; N6-C8-C10-C11 -172°,7.4
5,C1-O2-C3-O4 -2°; O2-C3-C5-N6 1°; C3-C5-N6-C7 80°; C5-N6-C8-O9 -10°; N6-C8-C10-C11 -176°,9.3

## N#CCSSCC(F)(F)F

conformer,shape,ΔE (kJ/mol)
1,C2-C3-S4-S5 -64°; C3-S4-S5-C6 92°; S4-S5-C6-C7 86°; S5-C6-C7-F8 -61°,0.0
2,C2-C3-S4-S5 58°; C3-S4-S5-C6 95°; S4-S5-C6-C7 -87°; S5-C6-C7-F8 64°,3.9
3,C2-C3-S4-S5 -171°; C3-S4-S5-C6 -95°; S4-S5-C6-C7 91°; S5-C6-C7-F8 -64°,5.9
4,C2-C3-S4-S5 59°; C3-S4-S5-C6 89°; S4-S5-C6-C7 84°; S5-C6-C7-F8 -60°,8.6